Conformers, computed (gas phase, atoms numbered as in the SMILES, hydrogens last, ±0.4 kJ/mol)

CC(=O)O/C=C\C=N/F:

conformer: shape, ΔE (kJ/mol)
1: C1-C2-O4-C5 -180°; C2-O4-C5-C6 -180°; C5-C6-C7-N8 -180°, 0.00
2: C1-C2-O4-C5 180°; C2-O4-C5-C6 174°; C5-C6-C7-N8 -48°, 19.37
3: C1-C2-O4-C5 170°; C2-O4-C5-C6 -42°; C5-C6-C7-N8 -39°, 27.72
4: C1-C2-O4-C5 1°; C2-O4-C5-C6 -177°; C5-C6-C7-N8 179°, 27.82

CC(=O)O/C=C/C=N\OC(F)(F)F:

1: C1-C2-O4-C5 -180°; C2-O4-C5-C6 179°; C5-C6-C7-N8 180°; C7-N8-O9-C10 -180°; N8-O9-C10-F11 61°, 0.00
2: C1-C2-O4-C5 -180°; C2-O4-C5-C6 -179°; C5-C6-C7-N8 1°; C7-N8-O9-C10 -179°; N8-O9-C10-F11 -60°, 11.06
3: C1-C2-O4-C5 180°; C2-O4-C5-C6 1°; C5-C6-C7-N8 180°; C7-N8-O9-C10 179°; N8-O9-C10-F11 -180°, 14.51

CC(=O)O/C=C\C=N\OC(F)(F)F:

1: C1-C2-O4-C5 -180°; C2-O4-C5-C6 -180°; C5-C6-C7-N8 -180°; C7-N8-O9-C10 180°; N8-O9-C10-F11 180°, 0.00
2: C1-C2-O4-C5 178°; C2-O4-C5-C6 178°; C5-C6-C7-N8 179°; C7-N8-O9-C10 -179°; N8-O9-C10-F11 180°, 0.08
3: C1-C2-O4-C5 -179°; C2-O4-C5-C6 -180°; C5-C6-C7-N8 0°; C7-N8-O9-C10 -179°; N8-O9-C10-F11 -61°, 13.46

CC(=O)O/C=C/C=N/S:

1: C1-C2-O4-C5 180°; C2-O4-C5-C6 180°; C5-C6-C7-N8 -180°; C7-N8-S9-H16 180°, 0.00
2: C1-C2-O4-C5 -180°; C2-O4-C5-C6 -179°; C5-C6-C7-N8 7°; C7-N8-S9-H16 -177°, 12.27
3: C1-C2-O4-C5 -180°; C2-O4-C5-C6 0°; C5-C6-C7-N8 180°; C7-N8-S9-H16 -180°, 14.71